Bond strengths (computed, gas phase, 298.15 K, ±2 kJ/mol)

O=CCCCC1CO1

bond  radicals formed         bond dissociation enthalpy (kJ/mol)
C-C   [CH]=O + [CH2]CCC1CO1   353.5
C-C   [CH2]C=O + [CH2]CC1CO1  350.1
C-C   [CH2]CC=O + [CH2]C1CO1  367.3
C-C   [CH2]CCC=O + [CH]1CO1   405.4
C-H   O=[C]CCCC1CO1 + [H]     374.9
C-H   O=C[CH]CCC1CO1 + [H]    380.8
C-H   O=CC[CH]CC1CO1 + [H]    416.8
C-H   O=CCC[CH]C1CO1 + [H]    411.3
C-H   O=CCCC[C]1CO1 + [H]     429.6
C-H   O=CCCCC1[CH]O1 + [H]    435.3

O=CCCCCCO

bond  radicals formed       bond dissociation enthalpy (kJ/mol)
C-C   [CH]=O + [CH2]CCCCO   351.3
C-C   [CH2]C=O + [CH2]CCCO  347.0
C-C   [CH2]CC=O + [CH2]CCO  372.8
C-C   [CH2]CCC=O + [CH2]CO  373.8
C-C   [CH2]CCCC=O + [CH2]O  362.0
C-O   [CH2]CCCCC=O + [OH]   394.5
C-H   O=[C]CCCCCO + [H]     373.2
C-H   O=C[CH]CCCCO + [H]    371.1
C-H   O=CC[CH]CCCO + [H]    403.2
C-H   O=CCC[CH]CCO + [H]    402.5
C-H   O=CCCC[CH]CO + [H]    408.0
C-H   O=CCCCC[CH]O + [H]    390.3
O-H   [O]CCCCCC=O + [H]     436.8

O=CCCCCF

bond  radicals formed      bond dissociation enthalpy (kJ/mol)
C-C   [CH]=O + [CH2]CCCF   351.7
C-C   [CH2]C=O + [CH2]CCF  347.9
C-C   [CH2]CC=O + [CH2]CF  378.1
C-C   [CH2]CCC=O + [CH2]F  386.1
C-F   [CH2]CCCC=O + [F]    475.5
C-H   O=[C]CCCCF + [H]     374.1
C-H   O=C[CH]CCCF + [H]    380.4
C-H   O=CC[CH]CCF + [H]    417.5
C-H   O=CCC[CH]CF + [H]    419.5
C-H   O=CCCC[CH]F + [H]    415.8

O=CCCCCc1ccccc1

bond  radicals formed             bond dissociation enthalpy (kJ/mol)
C-C   [CH]=O + [CH2]CCCc1ccccc1   350.3
C-C   [CH2]C=O + [CH2]CCc1ccccc1  346.8
C-C   [CH2]CC=O + [CH2]Cc1ccccc1  375.2
C-C   [CH2]CCC=O + [CH2]c1ccccc1  324.1
C-C   [CH2]CCCC=O + [c]1ccccc1    431.1
C-H   O=[C]CCCCc1ccccc1 + [H]     373.2
C-H   O=C[CH]CCCc1ccccc1 + [H]    378.3
C-H   O=CC[CH]CCc1ccccc1 + [H]    415.8
C-H   O=CCC[CH]Cc1ccccc1 + [H]    414.3
C-H   O=CCCC[CH]c1ccccc1 + [H]    369.1
C-H   O=CCCCCc1[c]cccc1 + [H]     470.8
C-H   O=CCCCCc1c[c]ccc1 + [H]     470.4
C-H   O=CCCCCc1cc[c]cc1 + [H]     472.3

O=CCCCO

bond  radicals formed     bond dissociation enthalpy (kJ/mol)
C-C   [CH]=O + [CH2]CCO   353.9
C-C   [CH2]C=O + [CH2]CO  350.1
C-C   [CH2]CC=O + [CH2]O  364.0
C-O   [CH2]CCC=O + [OH]   397.0
C-H   O=[C]CCCO + [H]     373.8
C-H   O=C[CH]CCO + [H]    377.6
C-H   O=CC[CH]CO + [H]    412.6
C-H   O=CCC[CH]O + [H]    387.1
O-H   [O]CCCC=O + [H]     437.4

O=CCCCP(=O)(O)O

bond  radicals formed             bond dissociation enthalpy (kJ/mol)
C-C   [CH]=O + [CH2]CCP(=O)(O)O   368.8
C-C   [CH2]C=O + [CH2]CP(=O)(O)O  361.5
C-C   [CH2]CC=O + [CH2]P(=O)(O)O  392.3
C-P   [CH2]CCC=O + O=[P](O)O      403.0
O-P   O=CCCC[P](=O)O + [OH]       514.2
C-H   O=[C]CCCP(=O)(O)O + [H]     385.7
C-H   O=C[CH]CCP(=O)(O)O + [H]    385.8
C-H   O=CC[CH]CP(=O)(O)O + [H]    408.7
C-H   O=CCC[CH]P(=O)(O)O + [H]    415.5
O-H   [O]P(=O)(O)CCCC=O + [H]     491.7

O=CCCCc1ccco1

bond  radicals formed           bond dissociation enthalpy (kJ/mol)
C-C   [CH]=O + [CH2]CCc1ccco1   353.7
C-C   [CH2]C=O + [CH2]Cc1ccco1  353.5
C-C   [CH2]CC=O + [CH2]c1ccco1  314.4
C-C   [CH2]CCC=O + [c]1ccco1    473.3
C-H   O=[C]CCCc1ccco1 + [H]     374.0
C-H   O=C[CH]CCc1ccco1 + [H]    382.3
C-H   O=CC[CH]Cc1ccco1 + [H]    417.1
C-H   O=CCC[CH]c1ccco1 + [H]    357.6
C-H   O=CCCCc1[c]cco1 + [H]     502.0
C-H   O=CCCCc1c[c]co1 + [H]     501.0
C-H   O=CCCCc1cc[c]o1 + [H]     500.6

O=CCCCc1cccs1

bond  radicals formed           bond dissociation enthalpy (kJ/mol)
C-C   [CH]=O + [CH2]CCc1cccs1   353.9
C-C   [CH2]C=O + [CH2]Cc1cccs1  351.9
C-C   [CH2]CC=O + [CH2]c1cccs1  316.3
C-C   [CH2]CCC=O + [c]1cccs1    455.7
C-H   O=[C]CCCc1cccs1 + [H]     374.0
C-H   O=C[CH]CCc1cccs1 + [H]    382.7
C-H   O=CC[CH]Cc1cccs1 + [H]    415.8
C-H   O=CCC[CH]c1cccs1 + [H]    356.6
C-H   O=CCCCc1[c]ccs1 + [H]     483.2
C-H   O=CCCCc1c[c]cs1 + [H]     482.4
C-H   O=CCCCc1cc[c]s1 + [H]     491.7